Bond lengths and angles (computed, isolated molecules, atoms numbered as in the SMILES, hydrogens last)

**C1C[C@@H]2CC[C@]23CCN[C@@H]3CN1**

bond: length (Å)
C1-C2: 1.526
C2-C3: 1.509
C3-C4: 1.542
C4-C5: 1.549
C5-C6: 1.551
C6-C7: 1.532
C7-C8: 1.526
C8-N9: 1.467
N9-C10: 1.476
C10-C11: 1.526
C11-N12: 1.466
N12-C1: 1.466
C6-C3: 1.544
C10-C6: 1.542
C1-H13: 1.090
C1-H14: 1.101
C2-H15: 1.091
C2-H16: 1.093
C3-H17: 1.097
C4-H18: 1.090
C4-H19: 1.088
C5-H20: 1.090
C5-H21: 1.091
C7-H22: 1.091
C7-H23: 1.090
C8-H24: 1.093
C8-H25: 1.089
N9-H26: 1.014
C10-H27: 1.095
C11-H28: 1.097
C11-H29: 1.092
N12-H30: 1.008

angle: value (degrees)
C2-C1-N12: 113.4
C1-C2-C3: 110.1
C2-C3-C4: 125.2
C2-C3-C6: 119.0
C4-C3-C6: 88.1
C3-C4-C5: 87.0
C4-C5-C6: 87.6
C5-C6-C7: 110.1
C5-C6-C3: 86.8
C5-C6-C10: 121.6
C7-C6-C3: 116.9
C7-C6-C10: 103.6
C3-C6-C10: 118.0
C6-C7-C8: 101.0

**CC[C@@H]1CC[C@H](F)C1=O**

bond: length (Å)
C1-C2: 1.523
C2-C3: 1.524
C3-C4: 1.532
C4-C5: 1.536
C5-C6: 1.511
C6-F7: 1.394
C6-C8: 1.538
C8=O9: 1.204
C8-C3: 1.523
C1-H10: 1.090
C1-H11: 1.089
C1-H12: 1.089
C2-H13: 1.092
C2-H14: 1.091
C3-H15: 1.097
C4-H16: 1.090
C4-H17: 1.088
C5-H18: 1.092
C5-H19: 1.087
C6-H20: 1.087

angle: value (degrees)
C1-C2-C3: 113.9
C2-C3-C4: 118.2
C2-C3-C8: 113.0
C4-C3-C8: 103.8
C3-C4-C5: 103.8
C4-C5-C6: 103.8
C5-C6-F7: 109.3
C5-C6-C8: 103.9
F7-C6-C8: 105.9
C6-C8-O9: 124.7
C6-C8-C3: 108.7
O9-C8-C3: 126.6

**C#Cc1cc(Cc2ccccc2)ccc1CC**

bond: length (Å)
C1#C2: 1.208
C2-C3: 1.432
C3:C4: 1.401
C4:C5: 1.388
C5-C6: 1.510
C6-C7: 1.508
C7:C8: 1.396
C8:C9: 1.388
C9:C10: 1.393
C10:C11: 1.388
C11:C12: 1.393
C5:C13: 1.396
C13:C14: 1.387
C14:C15: 1.394
C15-C16: 1.502
C16-C17: 1.528
C15:C3: 1.403
C12:C7: 1.392
C1-H18: 1.061
C4-H19: 1.082
C6-H20: 1.091
C6-H21: 1.092
C8-H22: 1.083
C9-H23: 1.081
C10-H24: 1.081
C11-H25: 1.081
C12-H26: 1.083
C13-H27: 1.083
C14-H28: 1.083
C16-H29: 1.090
C16-H30: 1.091
C17-H31: 1.089
C17-H32: 1.090
C17-H33: 1.089

angle: value (degrees)
C1-C2-C3: 179.9
C2-C3-C4: 119.1
C2-C3-C15: 120.6
C4-C3-C15: 120.3
C3-C4-C5: 121.3
C4-C5-C6: 121.0
C4-C5-C13: 118.3
C6-C5-C13: 120.7
C5-C6-C7: 112.9
C6-C7-C8: 120.1
C6-C7-C12: 121.1
C8-C7-C12: 118.7
C7-C8-C9: 120.7
C8-C9-C10: 120.1

**C=C[C@@H]1CCC[C@@H]2CCC[C@@H]21**

bond: length (Å)
C1=C2: 1.333
C2-C3: 1.498
C3-C4: 1.532
C4-C5: 1.524
C5-C6: 1.523
C6-C7: 1.527
C7-C8: 1.528
C8-C9: 1.543
C9-C10: 1.548
C10-C11: 1.539
C11-C3: 1.535
C11-C7: 1.535
C1-H12: 1.083
C1-H13: 1.081
C2-H14: 1.086
C3-H15: 1.096
C4-H16: 1.091
C4-H17: 1.094
C5-H18: 1.094
C5-H19: 1.091
C6-H20: 1.092
C6-H21: 1.095
C7-H22: 1.094
C8-H23: 1.090
C8-H24: 1.091
C9-H25: 1.089
C9-H26: 1.089
C10-H27: 1.091
C10-H28: 1.089
C11-H29: 1.095

angle: value (degrees)
C1-C2-C3: 124.8
C2-C3-C4: 111.1
C2-C3-C11: 111.5
C4-C3-C11: 111.7
C3-C4-C5: 111.5
C4-C5-C6: 110.7
C5-C6-C7: 111.5
C6-C7-C8: 112.1
C6-C7-C11: 111.4
C8-C7-C11: 102.1
C7-C8-C9: 104.6
C8-C9-C10: 105.9
C9-C10-C11: 105.4
C10-C11-C3: 116.3

**CCO/C=C/C[C@@H](C)[C@H]1CN[C@@H](Oc2nc[nH]n2)C1**

bond: length (Å)
C1-C2: 1.514
C2-O3: 1.428
O3-C4: 1.355
C4=C5: 1.336
C5-C6: 1.501
C6-C7: 1.541
C7-C8: 1.526
C7-C9: 1.537
C9-C10: 1.535
C10-N11: 1.464
N11-C12: 1.417
C12-O13: 1.472
O13-C14: 1.327
C14:N15: 1.360
N15:C16: 1.318
C16:N17: 1.338
N17:N18: 1.362
C12-C19: 1.529
C19-C9: 1.546
N18:C14: 1.323
C1-H20: 1.087
C1-H21: 1.089
C1-H22: 1.089
C2-H23: 1.088
C2-H24: 1.091
C4-H25: 1.083
C5-H26: 1.081
C6-H27: 1.093
C6-H28: 1.093
C7-H29: 1.095
C8-H30: 1.091
C8-H31: 1.090
C8-H32: 1.091
C9-H33: 1.092
C10-H34: 1.088
C10-H35: 1.093
N11-H36: 1.010
C12-H37: 1.087
C16-H38: 1.076
N17-H39: 1.002
C19-H40: 1.088
C19-H41: 1.087

angle: value (degrees)
C1-C2-O3: 112.4
C2-O3-C4: 117.4
O3-C4-C5: 128.7
C4-C5-C6: 121.5
C5-C6-C7: 117.4
C6-C7-C8: 110.7
C6-C7-C9: 116.7
C8-C7-C9: 110.2
C7-C9-C10: 116.2
C7-C9-C19: 116.6
C10-C9-C19: 103.6
C9-C10-N11: 101.6
C10-N11-C12: 106.8
N11-C12-O13: 107.9

**CSCC(=O)SCc1ccc(F)cc1**

bond: length (Å)
C1-S2: 1.802
S2-C3: 1.808
C3-C4: 1.508
C4=O5: 1.208
C4-S6: 1.771
S6-C7: 1.815
C7-C8: 1.502
C8:C9: 1.396
C9:C10: 1.388
C10:C11: 1.384
C11-F12: 1.344
C11:C13: 1.381
C13:C14: 1.392
C14:C8: 1.393
C1-H15: 1.087
C1-H16: 1.088
C1-H17: 1.088
C3-H18: 1.089
C3-H19: 1.088
C7-H20: 1.089
C7-H21: 1.087
C9-H22: 1.082
C10-H23: 1.080
C13-H24: 1.080
C14-H25: 1.080

angle: value (degrees)
C1-S2-C3: 100.0
S2-C3-C4: 110.6
C3-C4-O5: 122.5
C3-C4-S6: 114.4
O5-C4-S6: 123.1
C4-S6-C7: 98.3
S6-C7-C8: 112.2
C7-C8-C9: 120.5
C7-C8-C14: 120.5
C9-C8-C14: 119.0
C8-C9-C10: 121.0
C9-C10-C11: 118.4
C10-C11-F12: 118.7
C10-C11-C13: 122.3